# Conformers, computed (gas phase, atoms numbered as in the SMILES, hydrogens last, ±0.1 kcal/mol)

## C=C(/C=C\C1CCC1)C1CCC1

conformer: shape, ΔE (kcal/mol)
- 1: C1-C2-C3-C4 -46°; C3-C4-C5-C6 113°; C1-C2-C9-C10 -12°, 0.00
- 2: C1-C2-C3-C4 48°; C3-C4-C5-C6 144°; C1-C2-C9-C10 -5°, 0.98
- 3: C1-C2-C3-C4 45°; C3-C4-C5-C6 37°; C1-C2-C9-C10 -11°, 1.15
- 4: C1-C2-C3-C4 45°; C3-C4-C5-C6 -113°; C1-C2-C9-C10 -47°, 1.84

## CO[C@]1(CO)OC[C@H]2[C@@H]3NCN[C@H]3N[C@H]2C[C@H](C)[C@H]1C(C)C

- 1: C1-O2-C3-C4 55°; O2-C3-C4-O5 -79°; C3-C4-O5-H28 -40°; C17-C19-C20-C21 30°; hydrogen bond O5-H···O6 2.06 Å, 0.00
- 2: C1-O2-C3-C4 49°; O2-C3-C4-O5 53°; C3-C4-O5-H28 178°; C17-C19-C20-C21 172°, 4.79
- 3: C1-O2-C3-C4 170°; O2-C3-C4-O5 -58°; C3-C4-O5-H28 44°; C17-C19-C20-C21 27°; hydrogen bond O5-H···O2 2.18 Å, 4.83
- 4: C1-O2-C3-C4 54°; O2-C3-C4-O5 175°; C3-C4-O5-H28 65°; C17-C19-C20-C21 77°, 5.56
- 5: C1-O2-C3-C4 58°; O2-C3-C4-O5 -79°; C3-C4-O5-H28 -178°; C17-C19-C20-C21 -172°, 6.99

## CO[C@]1(CO)OC[C@H]2[C@@H]3NCN[C@H]3N[C@@H]2C[C@@H](C)[C@@H]1C(C)C

- 1: C1-O2-C3-C4 54°; O2-C3-C4-O5 -78°; C3-C4-O5-H28 -29°; C17-C19-C20-C21 -69°; hydrogen bond O5-H···O6 2.06 Å, 0.00
- 2: C1-O2-C3-C4 67°; O2-C3-C4-O5 42°; C3-C4-O5-H28 -28°; C17-C19-C20-C21 64°; hydrogen bond O5-H···O2 2.16 Å, 0.80
- 3: C1-O2-C3-C4 63°; O2-C3-C4-O5 175°; C3-C4-O5-H28 171°; C17-C19-C20-C21 146°, 2.62
- 4: C1-O2-C3-C4 166°; O2-C3-C4-O5 -70°; C3-C4-O5-H28 44°; C17-C19-C20-C21 64°, 2.82
- 5: C1-O2-C3-C4 53°; O2-C3-C4-O5 44°; C3-C4-O5-H28 -180°; C17-C19-C20-C21 146°, 3.68

## CO[C@]1(CO)OC[C@H]2[C@@H]3NCN[C@@H]3N[C@@H]2C[C@@H](C)[C@H]1C(C)C

- 1: C1-O2-C3-C4 -155°; O2-C3-C4-O5 50°; C3-C4-O5-H28 -52°; C17-C19-C20-C21 -77°, 0.00
- 2: C1-O2-C3-C4 42°; O2-C3-C4-O5 54°; C3-C4-O5-H28 71°; C17-C19-C20-C21 178°, 1.98
- 3: C1-O2-C3-C4 58°; O2-C3-C4-O5 -76°; C3-C4-O5-H28 -172°; C17-C19-C20-C21 -79°, 2.63
- 4: C1-O2-C3-C4 -70°; O2-C3-C4-O5 -47°; C3-C4-O5-H28 32°; C17-C19-C20-C21 98°; hydrogen bond O5-H···O2 2.11 Å, 2.92
- 5: C1-O2-C3-C4 -74°; O2-C3-C4-O5 -48°; C3-C4-O5-H28 36°; C17-C19-C20-C21 -150°; hydrogen bond O5-H···O2 2.10 Å, 3.96